## Enthalpies of isomers of C16H24N4O3, computed (gas phase, 298.15 K, ±1.4 kJ/mol)

isomer: enthalpy above the lowest of these (kJ/mol)
C=CN(C)[C@]1(/N=C/c2ccc(CO)nc2)CCON[C@@H](OC)C1: 0
C=CN(C)[C@]1(/N=C/c2ccc(CO)nc2)CCON[C@H](OC)C1: 8
C=CN(C)[C@]1(/N=C\c2ccc(CO)nc2)CCON[C@@H](OC)C1: 43
C=CN(C)[C@]1(/N=C\c2ccc(CO)nc2)CCON[C@H](OC)C1: 47